# Electron affinities of radicals, computed (isolated molecules, 298.15 K, ±2 kJ/mol)

radical: anion | electron affinity (kJ/mol)
N#Cc1nnc([NH])[nH]1: N#Cc1nnc([NH-])[nH]1 | 271.1
N#Cc1nccnc1[NH]: N#Cc1nccnc1[NH-] | 292.6
N#CC1=NN=C(N)[N]1: N#Cc1nnc(N)[n-]1 | 331.2
N#Cc1ncnc(Cc2ccn(C(=O)[N]c3cc(Cl)ccn3)c2)n1: N#Cc1ncnc(Cc2ccn(C(=O)[N-]c3cc(Cl)ccn3)c2)n1 | 372.1
N#Cc1nn[nH]c1B(O)OB([O])O: N#Cc1nn[nH]c1B(O)OB([O-])O | 424.6
N#Cc1nn[nH]c1B([O])OB(O)O: N#Cc1nn[nH]c1B([O-])OB(O)O | 427.4
N#CC1=C(B(O)OB(O)O)[N]N=N1: N#Cc1nn[n-]c1B(O)OB(O)O | 451.5
N#CC1=N[N]N=N1: N#Cc1nn[n-]n1 | 480.6